## Calculated torsional energies (isolated molecules, the rest relaxed at each angle, atoms numbered as in the SMILES, hydrogens last, ±0.4 kJ/mol)

### O=C(O)c1cc[nH]n1

O1-C2-C4-C5 angle (degrees),torsional energy (kJ/mol)
0,0.0
30,5.2
60,17.2
90,24.6
120,17.5
150,7.3
180,3.5
210,7.3
240,17.5
270,24.6
300,17.2
330,5.2

### C/N=N/CC=O

N3-C4-C5-O6 angle (degrees),torsional energy (kJ/mol)
0,3.4
30,4.0
60,9.2
90,7.7
120,2.6
150,0.0
180,0.8
210,0.0
240,2.6
270,7.7
300,9.2
330,4.0

### CC(=O)C[C@@H]1C=N1

C1-C2-C4-C5 angle (degrees),torsional energy (kJ/mol)
0,8.4
30,6.0
60,4.3
90,3.6
120,4.6
150,2.4
180,0.0
210,1.5
240,3.6
270,3.5
300,4.2
330,6.1